Calculated conformers of C=C/C=C\[C@@H](O)B(O)O (gas phase, atoms numbered as in the SMILES, hydrogens last, ±0.4 kJ/mol):

| conformer | shape | relative energy (kJ/mol) |
| --- | --- | --- |
| 1 | C1-C2-C3-C4 -179°; C3-C4-C5-O6 141°; C4-C5-O6-H16 -54°; C4-C5-B7-O8 65°; C5-B7-O8-H17 -180°; hydrogen bond O9-H···O6 2.11 Å | 0.0 |
| 2 | C1-C2-C3-C4 175°; C3-C4-C5-O6 149°; C4-C5-O6-H16 -63°; C4-C5-B7-O8 -133°; C5-B7-O8-H17 3°; hydrogen bond O8-H···O6 2.14 Å | 4.6 |
| 3 | C1-C2-C3-C4 -178°; C3-C4-C5-O6 -59°; C4-C5-O6-H16 -51°; C4-C5-B7-O8 -138°; C5-B7-O8-H17 2°; hydrogen bond O8-H···O6 2.12 Å | 12.9 |
| 4 | C1-C2-C3-C4 176°; C3-C4-C5-O6 149°; C4-C5-O6-H16 47°; C4-C5-B7-O8 -142°; C5-B7-O8-H17 0°; hydrogen bond O8-H···O6 2.23 Å | 15.0 |
| 5 | C1-C2-C3-C4 -179°; C3-C4-C5-O6 150°; C4-C5-O6-H16 108°; C4-C5-B7-O8 76°; C5-B7-O8-H17 -176°; hydrogen bond O6-H···O9 2.17 Å | 25.7 |

18
C=C/C=C\[C@@H](O)B(O)O conformer 1, 0.0 kJ/mol
C 2.1524 -2.0199 1.5489
C 1.2211 -1.1700 1.0983
C 1.5213 -0.0984 0.1635
C 0.6459 0.7964 -0.3212
C -0.8139 0.8909 0.0029
O -1.2202 2.2678 0.1047
B -1.7237 0.2541 -1.1355
O -1.6433 -1.0813 -1.3635
O -2.5640 1.0370 -1.8558
H 3.1820 -1.9414 1.2259
H 1.9055 -2.8100 2.2418
H 0.1972 -1.2891 1.4285
H 2.5503 -0.0387 -0.1729
H 0.9954 1.5336 -1.0357
H -1.0228 0.3772 0.9455
H -0.6470 2.7093 0.7343
H -2.2300 -1.3627 -2.0684
H -2.5063 1.9452 -1.5413

18
C=C/C=C\[C@@H](O)B(O)O conformer 2, 4.6 kJ/mol
C -0.9696 -0.5884 2.9918
C -0.7698 -0.2010 1.7253
C 0.3966 0.5597 1.3034
C 0.7042 0.8906 0.0376
C -0.0547 0.5019 -1.1919
O 0.0460 1.5027 -2.2140
B 0.4864 -0.8623 -1.8306
O 0.7128 -0.9353 -3.1600
O 0.6976 -1.9722 -1.0785
H -0.2546 -0.3479 3.7674
H -1.8452 -1.1519 3.2764
H -1.5060 -0.4685 0.9763
H 1.0740 0.8653 2.0925
H 1.6166 1.4443 -0.1519
H -1.1105 0.3412 -0.9441
H -0.3620 2.3105 -1.8973
H 0.5419 -0.0790 -3.5633
H 0.5964 -1.8096 -0.1390

18
C=C/C=C\[C@@H](O)B(O)O conformer 3, 12.9 kJ/mol
C -1.0778 -1.9050 -1.9359
C -0.7053 -1.0400 -0.9843
C -0.7965 0.3997 -1.1612
C -0.4043 1.3206 -0.2638
C 0.1792 1.0106 1.0919
O -0.6991 0.2245 1.9190
B 1.5653 0.2161 1.0465
O 1.7807 -0.7970 1.9163
O 2.5657 0.5318 0.1836
H -0.9932 -2.9714 -1.7909
H -1.4739 -1.5580 -2.8813
H -0.3224 -1.4125 -0.0428
H -1.2161 0.7404 -2.1014
H -0.5159 2.3662 -0.5254
H 0.3726 1.9662 1.5944
H -1.5606 0.6456 1.9371
H 0.9973 -0.9273 2.4589
H 2.3042 1.1895 -0.4608

18
C=C/C=C\[C@@H](O)B(O)O conformer 4, 15.0 kJ/mol
C 1.9412 1.8759 1.7088
C 1.0951 0.9613 1.2181
C -0.2203 1.2988 0.6953
C -1.0747 0.4379 0.1181
C -0.8191 -1.0100 -0.1597
O -2.0251 -1.7966 -0.1045
B -0.0408 -1.2685 -1.5374
O -0.3788 -2.3416 -2.2898
O 0.9692 -0.4746 -1.9711
H 1.6737 2.9238 1.7366
H 2.9111 1.5972 2.0921
H 1.3999 -0.0786 1.2036
H -0.5155 2.3377 0.7827
H -2.0228 0.8246 -0.2430
H -0.1963 -1.4231 0.6384
H -2.6996 -1.3425 -0.6147
H -1.0908 -2.8211 -1.8555
H 1.0934 0.2994 -1.4179